Conformers, calculated (isolated molecules, atoms numbered as in the SMILES, hydrogens last, from a machine-learned potential, ±0.1 kcal/mol)

**C[C@@H]1S[C@@H](/N=N/c2ccccc2)C[C@@]1(Cl)C(F)(F)F**

| conformer | shape | relative energy (kcal/mol) |
| --- | --- | --- |
| 1 | S3-C4-N5-N6 -110°; N5-N6-C7-C8 174°; C13-C14-C16-F17 -178° | 0.00 |
| 2 | S3-C4-N5-N6 -113°; N5-N6-C7-C8 166°; C13-C14-C16-F17 -178° | 0.01 |
| 3 | S3-C4-N5-N6 -21°; N5-N6-C7-C8 -170°; C13-C14-C16-F17 -179° | 1.36 |

**C[C@@H]1S[C@@H](/N=N/c2ccccc2)C[C@]1(Cl)C(F)(F)F**

| conformer | shape | relative energy (kcal/mol) |
| --- | --- | --- |
| 1 | S3-C4-N5-N6 -108°; N5-N6-C7-C8 179°; C13-C14-C16-F17 175° | 0.00 |
| 2 | S3-C4-N5-N6 -104°; N5-N6-C7-C8 176°; C13-C14-C16-F17 -173° | 0.53 |
| 3 | S3-C4-N5-N6 -104°; N5-N6-C7-C8 2°; C13-C14-C16-F17 66° | 0.58 |

**C[C@@H]1S[C@H](/N=N/c2ccccc2)C[C@@]1(Cl)C(F)(F)F**

| conformer | shape | relative energy (kcal/mol) |
| --- | --- | --- |
| 1 | S3-C4-N5-N6 107°; N5-N6-C7-C8 8°; C13-C14-C16-F17 -179° | 0.00 |
| 2 | S3-C4-N5-N6 30°; N5-N6-C7-C8 0°; C13-C14-C16-F17 62° | 0.44 |
| 3 | S3-C4-N5-N6 -150°; N5-N6-C7-C8 -13°; C13-C14-C16-F17 -179° | 1.41 |

**FCC=C=CC1CCC1**

| conformer | shape | relative energy (kcal/mol) |
| --- | --- | --- |
| 1 | F1-C2-C3-C4 115°; C4-C5-C6-C7 106° | 0.00 |
| 2 | F1-C2-C3-C4 118°; C4-C5-C6-C7 128° | 0.05 |
| 3 | F1-C2-C3-C4 118°; C4-C5-C6-C7 -132° | 1.23 |
| 4 | F1-C2-C3-C4 119°; C4-C5-C6-C7 130° | 1.26 |

**CS(=O)(=O)c1cccc(/C=C\CC(=O)O)c1**

| conformer | shape | relative energy (kcal/mol) |
| --- | --- | --- |
| 1 | C1-S2-C5-C6 113°; C8-C9-C10-C11 -132°; C10-C11-C12-C13 -104°; C11-C12-C13-O14 117°; C12-C13-O15-H27 178° | 0.00 |
| 2 | C1-S2-C5-C6 100°; C8-C9-C10-C11 139°; C10-C11-C12-C13 100°; C11-C12-C13-O14 -26°; C12-C13-O15-H27 175° | 0.37 |
| 3 | C1-S2-C5-C6 -88°; C8-C9-C10-C11 -40°; C10-C11-C12-C13 105°; C11-C12-C13-O14 -100°; C12-C13-O15-H27 -177° | 0.57 |
| 4 | C1-S2-C5-C6 106°; C8-C9-C10-C11 120°; C10-C11-C12-C13 77°; C11-C12-C13-O14 36°; C12-C13-O15-H27 167°; hydrogen bond O15-H···O3 2.21 Å | 1.16 |
| 5 | C1-S2-C5-C6 90°; C8-C9-C10-C11 47°; C10-C11-C12-C13 -103°; C11-C12-C13-O14 30°; C12-C13-O15-H27 -177° | 1.18 |

**O[C@@H](/C=C/C1CC1)[C@@H]1CO1**

| conformer | shape | relative energy (kcal/mol) |
| --- | --- | --- |
| 1 | H11-O1-C2-C3 -76°; O1-C2-C3-C4 -120°; C3-C4-C5-C6 89°; O1-C2-C8-C9 28°; hydrogen bond O1-H···O10 2.24 Å | 0.00 |
| 2 | H11-O1-C2-C3 -77°; O1-C2-C3-C4 -3°; C3-C4-C5-C6 92°; O1-C2-C8-C9 30°; hydrogen bond O1-H···O10 2.22 Å | 0.08 |
| 3 | H11-O1-C2-C3 -176°; O1-C2-C3-C4 4°; C3-C4-C5-C6 -91°; O1-C2-C8-C9 137° | 0.23 |
| 4 | H11-O1-C2-C3 -64°; O1-C2-C3-C4 113°; C3-C4-C5-C6 -33°; O1-C2-C8-C9 24° | 0.54 |
| 5 | H11-O1-C2-C3 -77°; O1-C2-C3-C4 -4°; C3-C4-C5-C6 34°; O1-C2-C8-C9 31°; hydrogen bond O1-H···O10 2.22 Å | 0.63 |